Heats of reaction (computed, gas phase, 298.15 K, ±3 kJ/mol)

reaction	type	ΔH (kJ/mol)
NC1CCCC1[N+](=O)[O-] + ClCl (chlorine) → NC1CC(Cl)CC1[N+](=O)[O-] + Cl (hydrogen chloride)	chlorination of a saturated carbon	-131
NC1CCCC1[N+](=O)[O-] + ClCl (chlorine) → NC1CCC(Cl)C1[N+](=O)[O-] + Cl (hydrogen chloride)	chlorination of a saturated carbon	-120
NC1CCCC1[N+](=O)[O-] + 3 [H][H] (hydrogen) → NC1CCCC1N + 2 O (water)	reduction of the nitro group with hydrogen	-428